Calculated effects of one substituent (gas phase, 298.15 K, ±2 kJ/mol):

**Bond dissociation enthalpy**

substituent: molecule | product | bond dissociation enthalpy (kJ/mol)
nitro: COP(=O)(OC)OC(C)C[N+](=O)[O-] | COP(=O)(OC)O[C](C)C[N+](=O)[O-] + [H] | 404.5
H: COP(=O)(OC)OC(C)C | COP(=O)(OC)O[C](C)C + [H] | 409.7
phenyl: COP(=O)(OC)OC(C)Cc1ccccc1 | COP(=O)(OC)O[C](C)Cc1ccccc1 + [H] | 410.9
methyl: CCC(C)OP(=O)(OC)OC | CC[C](C)OP(=O)(OC)OC + [H] | 411.4
acetyl: COP(=O)(OC)OC(C)CC(C)=O | COP(=O)(OC)O[C](C)CC(C)=O + [H] | 412.0
dimethylamino: COP(=O)(OC)OC(C)CN(C)C | COP(=O)(OC)O[C](C)CN(C)C + [H] | 412.3
cyano: COP(=O)(OC)OC(C)CC#N | COP(=O)(OC)O[C](C)CC#N + [H] | 413.6

dimethylamino: COC(=O)c1ccccc1N(C)C | COC(=O)c1cc[c]cc1N(C)C + [H] | 468.4
amino: COC(=O)c1ccccc1N | COC(=O)c1cc[c]cc1N + [H] | 469.9
isopropyl: COC(=O)c1ccccc1C(C)C | COC(=O)c1cc[c]cc1C(C)C + [H] | 470.4
methoxy: COC(=O)c1ccccc1OC | COC(=O)c1cc[c]cc1OC + [H] | 470.5
hydroxy: COC(=O)c1ccccc1O | COC(=O)c1cc[c]cc1O + [H] | 470.5
tert-butyl: COC(=O)c1ccccc1C(C)(C)C | COC(=O)c1cc[c]cc1C(C)(C)C + [H] | 470.5
methylthio: COC(=O)c1ccccc1SC | COC(=O)c1cc[c]cc1SC + [H] | 470.6
acetamido: COC(=O)c1ccccc1NC(C)=O | COC(=O)c1cc[c]cc1NC(C)=O + [H] | 470.6
ethyl: CCc1ccccc1C(=O)OC | CCc1c[c]ccc1C(=O)OC + [H] | 470.9
cyclopropyl: COC(=O)c1ccccc1C1CC1 | COC(=O)c1cc[c]cc1C1CC1 + [H] | 470.9
aminomethyl: COC(=O)c1ccccc1CN | COC(=O)c1cc[c]cc1CN + [H] | 470.9
methyl: COC(=O)c1ccccc1C | COC(=O)c1cc[c]cc1C + [H] | 471.1
benzyl: COC(=O)c1ccccc1Cc1ccccc1 | COC(=O)c1cc[c]cc1Cc1ccccc1 + [H] | 471.2
vinyl: C=Cc1ccccc1C(=O)OC | C=Cc1c[c]ccc1C(=O)OC + [H] | 471.3
hydroxymethyl: COC(=O)c1ccccc1CO | COC(=O)c1cc[c]cc1CO + [H] | 471.6
phenyl: COC(=O)c1ccccc1-c1ccccc1 | COC(=O)c1cc[c]cc1-c1ccccc1 + [H] | 471.7
H: COC(=O)c1ccccc1 | COC(=O)c1cc[c]cc1 + [H] | 471.9
mercapto: COC(=O)c1ccccc1S | COC(=O)c1cc[c]cc1S + [H] | 471.9
acetyl: COC(=O)c1ccccc1C(C)=O | COC(=O)c1cc[c]cc1C(C)=O + [H] | 472.2
formyl: COC(=O)c1ccccc1C=O | COC(=O)c1cc[c]cc1C=O + [H] | 472.4
bromo: COC(=O)c1ccccc1Br | COC(=O)c1cc[c]cc1Br + [H] | 472.6
carbamoyl: COC(=O)c1ccccc1C(N)=O | COC(=O)c1cc[c]cc1C(N)=O + [H] | 472.6
acetoxy: COC(=O)c1ccccc1OC(C)=O | COC(=O)c1cc[c]cc1OC(C)=O + [H] | 472.8
ethynyl: C#Cc1ccccc1C(=O)OC | C#Cc1c[c]ccc1C(=O)OC + [H] | 472.8
chloro: COC(=O)c1ccccc1Cl | COC(=O)c1cc[c]cc1Cl + [H] | 473.1
fluoro: COC(=O)c1ccccc1F | COC(=O)c1cc[c]cc1F + [H] | 473.3
methoxycarbonyl: COC(=O)c1ccccc1C(=O)OC | COC(=O)c1c[c]ccc1C(=O)OC + [H] | 473.8
carboxy: COC(=O)c1ccccc1C(=O)O | COC(=O)c1cc[c]cc1C(=O)O + [H] | 473.9
methylsulfonyl: COC(=O)c1ccccc1S(C)(=O)=O | COC(=O)c1cc[c]cc1S(C)(=O)=O + [H] | 474.4
trifluoromethyl: COC(=O)c1ccccc1C(F)(F)F | COC(=O)c1cc[c]cc1C(F)(F)F + [H] | 474.9
cyano: COC(=O)c1ccccc1C#N | COC(=O)c1cc[c]cc1C#N + [H] | 475.1
nitro: COC(=O)c1ccccc1[N+](=O)[O-] | COC(=O)c1cc[c]cc1[N+](=O)[O-] + [H] | 475.8

**Proton affinity**

substituent: molecule | product | proton affinity (kJ/mol)
H: CC(C#N)S(C)(=O)=O | CC(C#[NH+])S(C)(=O)=O | 769.4
formyl: CS(=O)(=O)C(C#N)CC=O | CS(=O)(=O)C(C#[NH+])CC=O | 776.4
vinyl: C=CCC(C#N)S(C)(=O)=O | C=CCC(C#[NH+])S(C)(=O)=O | 776.9
carboxy: CS(=O)(=O)C(C#N)CC(=O)O | CS(=O)(=O)C(C#[NH+])CC(=O)O | 779.0
cyclobutyl: CS(=O)(=O)C(C#N)CC1CCC1 | CS(=O)(=O)C(C#[NH+])CC1CCC1 | 782.0
trimethylsilyl: C[Si](C)(C)CC(C#N)S(C)(=O)=O | C[Si](C)(C)CC(C#[NH+])S(C)(=O)=O | 786.2
2-hydroxyethyl: CS(=O)(=O)C(C#N)CCCO | CS(=O)(=O)C(C#[NH+])CCCO | 789.7